Calculated heats of reaction (gas phase, 298.15 K, ±3 kJ/mol)

| reaction | type | heat of reaction (kJ/mol) | Gibbs energy of reaction (kJ/mol) | log10 K |
| --- | --- | --- | --- | --- |
| O=P(O)(O)OC=CC(F)(F)F + Br -> O=P(O)(O)OCC(Br)C(F)(F)F | addition of hydrogen bromide to the C=C bond | -59 | -10 | 1.8 |